**Deprotonation enthalpies, computed (gas phase, 298.15 K, machine-learned potential, ±0.02 eV)**

**CC(=O)NC1CC(CN)CO1**

ion formed: atom, deprotonation enthalpy (eV)
- CC(=O)[N-]C1CC(CN)CO1: N, 15.327
- [CH2-]C(=O)NC1CC(CN)CO1: C, 16.013
- CC(=O)NC1CC(C[NH-])CO1: N, 16.776

**Sc1ncc(Br)cn1**

- [S-]c1ncc(Br)cn1: S, 14.463

**C#CCNC(=O)CC#C**

- C#CC[N-]C(=O)CC#C: N, 15.252
- C#C[CH-]C(=O)NCC#C: C, 15.316
- [C-]#CCC(=O)NCC#C: C, 15.882
- [C-]#CCNC(=O)CC#C: C, 16.024